**Electron affinities of radicals, calculated (isolated molecules, 298.15 K, ±0.5 kcal/mol)**

radical: anion, electron affinity (kcal/mol)
- CCCC=N[CH]C(N)=O: CCCC=N[CH-]C(N)=O, 37.6
- CCCC=NCC([NH])=O: CCCC=NCC([NH-])=O, 68.8